# Molecules in contact (computed, isolated molecules, best geometry found, against the relaxed molecules far apart, from a machine-learned potential, ±0.4 kJ/mol)

pair: binding energy (kJ/mol); closest contact
c1ccoc1 with C1=CCC=C1: 12.3; H···H 2.70 Å
CC#[N+][O-] with CCO: 24.2; O···H 2.00 Å
CSC(=O)C[SiH3] with CC(=O)O: 30.8; O···H 1.82 Å